# Geometry and vibrations, calculated (isolated molecules, Å, at the energy minimum)

## C=CCCO/C=C\F, C6H9FO

Harmonic vibrations (cm^-1): 46, 52, 88, 127, 180, 253, 321, 382, 483, 520, 675, 740, 823, 833, 884, 894, 938, 962, 1011, 1025, 1054, 1097, 1170, 1187, 1251, 1290, 1319, 1342, 1368, 1408, 1433, 1460, 1480, 1519, 1695, 1741, 3039, 3048, 3089, 3106, 3142, 3168, 3215, 3236, 3250
Zero-point energy: 367 kJ/mol
Entropy at 298.15 K (vibrations below 60 cm^-1 counted as 60): 395.2 J/(mol K)
Rotational constants (GHz): 4.872, 0.889, 0.835

17
C=CCCO/C=C\F C6H9FO
H -1.280 2.471 1.580
C -0.456 -3.028 -0.533
C 0.906 -1.080 0.237
H -1.117 -1.652 0.896
C -0.666 2.161 0.748
H -1.358 -3.622 -0.508
H 1.642 -1.473 -0.466
C -0.313 -1.949 0.234
H -0.863 4.064 -0.132
H 1.516 0.948 -0.191
H 0.099 0.403 -1.108
H 0.331 -3.348 -1.204
C 0.603 0.354 -0.143
C -0.446 3.073 -0.199
H 1.365 -1.079 1.229
O -0.254 0.884 0.873
F 0.289 2.871 -1.311

## C#CC=C=CC1CC1, C8H8

Harmonic vibrations (cm^-1): 53, 80, 139, 173, 312, 324, 341, 456, 512, 612, 616, 655, 763, 773, 833, 868, 888, 923, 934, 980, 1054, 1077, 1121, 1132, 1200, 1204, 1220, 1280, 1360, 1470, 1474, 1517, 2015, 2163, 3128, 3147, 3151, 3151, 3188, 3234, 3248, 3465
Zero-point energy: 336 kJ/mol
Entropy at 298.15 K (vibrations below 60 cm^-1 counted as 60): 378.2 J/(mol K)
Rotational constants (GHz): 7.407, 0.783, 0.740

16
C#CC=C=CC1CC1 C8H8
C 1.957 3.628 -1.329
C -1.148 -2.172 1.057
C 0.929 0.274 -0.833
H 2.950 0.519 -1.237
H -2.696 -0.797 0.260
C -0.115 -0.460 -0.555
C 1.991 1.004 -1.099
H -0.916 -2.660 1.991
H -1.234 -2.831 0.206
H -0.715 -0.843 -1.376
H 0.056 -0.396 1.607
H -2.388 -0.612 2.045
C 1.953 2.426 -1.221
C -0.548 -0.810 0.815
H 1.948 4.685 -1.422
C -2.023 -0.955 1.090